## Bonds broken and formed, calculated (gas phase, 298.15 K, bond dissociation enthalpies in kJ/mol, ±2 kJ/mol)

COCOC(=O)C(N)C(=O)O + [H][H] (hydrogen) -> O (water) + COCOC(=O)C(N)C=O
Broken: O-C in COCOC(=O)C(N)C(=O)O 461.5, H-H in [H][H] (hydrogen) 435.4
Formed: O-H in O (water) 496.4, C-H in COCOC(=O)C(N)C=O 379.8
ΔH = 896.9 - 876.2 = 20.7 kJ/mol